Bond strengths (calculated, gas phase, 298.15 K, machine-learned potential, ±2 kJ/mol)

COC(=O)CCc1cccc(NC(C)=O)c1:

| bond | radicals formed | bond dissociation enthalpy (kJ/mol) |
| --- | --- | --- |
| C-O | methyl radical ([CH3]) + CC(=O)Nc1cccc(CCC([O])=O)c1 | 368 |
| C-O | methoxy radical (C[O]) + CC(=O)Nc1cccc(CC[C]=O)c1 | 422 |
| C-C | CO[C]=O + [CH2]Cc1cccc(NC(C)=O)c1 | 398 |
| C-C | [CH2]C(=O)OC + [CH2]c1cccc(NC(C)=O)c1 | 314 |
| C-C | [CH2]CC(=O)OC + CC(=O)Nc1c[c]ccc1 | 435 |
| C-N | COC(=O)CCc1c[c]ccc1 + CC([NH])=O | 461 |
| C-N | COC(=O)CCc1cccc([NH])c1 + acetyl radical (C[C]=O) | 349 |
| C-C | COC(=O)CCc1cccc(N[C]=O)c1 + methyl radical ([CH3]) | 367 |
| C-H | [CH2]OC(=O)CCc1cccc(NC(C)=O)c1 + hydrogen atom ([H]) | 416 |
| C-H | COC(=O)[CH]Cc1cccc(NC(C)=O)c1 + hydrogen atom ([H]) | 394 |
| C-H | COC(=O)C[CH]c1cccc(NC(C)=O)c1 + hydrogen atom ([H]) | 373 |
| C-H | COC(=O)CCc1[c]ccc(NC(C)=O)c1 + hydrogen atom ([H]) | 473 |
| C-H | COC(=O)CCc1c[c]cc(NC(C)=O)c1 + hydrogen atom ([H]) | 471 |
| C-H | COC(=O)CCc1cc[c]c(NC(C)=O)c1 + hydrogen atom ([H]) | 475 |
| N-H | COC(=O)CCc1cccc([N]C(C)=O)c1 + hydrogen atom ([H]) | 404 |
| C-H | [CH2]C(=O)Nc1cccc(CCC(=O)OC)c1 + hydrogen atom ([H]) | 409 |
| C-H | COC(=O)CCc1[c]c(NC(C)=O)ccc1 + hydrogen atom ([H]) | 475 |

CC(=O)Nc1cccc(N(C)C)c1:

| bond | radicals formed | bond dissociation enthalpy (kJ/mol) |
| --- | --- | --- |
| C-C | methyl radical ([CH3]) + CN(C)c1cccc(N[C]=O)c1 | 366 |
| C-N | acetyl radical (C[C]=O) + CN(C)c1cccc([NH])c1 | 350 |
| C-N | CC([NH])=O + CN(C)c1c[c]ccc1 | 461 |
| C-N | CC(=O)Nc1c[c]ccc1 + C[N]C | 399 |
| C-N | C[N]c1cccc(NC(C)=O)c1 + methyl radical ([CH3]) | 294 |
| C-H | [CH2]C(=O)Nc1cccc(N(C)C)c1 + hydrogen atom ([H]) | 409 |
| N-H | CC(=O)[N]c1cccc(N(C)C)c1 + hydrogen atom ([H]) | 403 |
| C-H | CC(=O)Nc1[c]ccc(N(C)C)c1 + hydrogen atom ([H]) | 478 |
| C-H | CC(=O)Nc1c[c]cc(N(C)C)c1 + hydrogen atom ([H]) | 470 |
| C-H | CC(=O)Nc1cc[c]c(N(C)C)c1 + hydrogen atom ([H]) | 469 |
| C-H | [CH2]N(C)c1cccc(NC(C)=O)c1 + hydrogen atom ([H]) | 377 |
| C-H | CC(=O)Nc1[c]c(N(C)C)ccc1 + hydrogen atom ([H]) | 466 |

C#CCCCCCl:

| bond | radicals formed | bond dissociation enthalpy (kJ/mol) |
| --- | --- | --- |
| C-C | [C]#C + [CH2]CCCCl | 525 |
| C-C | C#C[CH2] + [CH2]CCCl | 332 |
| C-C | C#CC[CH2] + [CH2]CCl | 379 |
| C-C | C#CCC[CH2] + [CH2]Cl | 373 |
| C-Cl | C#CCCC[CH2] + chlorine atom ([Cl]) | 357 |
| C-H | [C]#CCCCCCl + hydrogen atom ([H]) | 557 |
| C-H | C#C[CH]CCCCl + hydrogen atom ([H]) | 372 |
| C-H | C#CC[CH]CCCl + hydrogen atom ([H]) | 419 |
| C-H | C#CCC[CH]CCl + hydrogen atom ([H]) | 413 |
| C-H | C#CCCC[CH]Cl + hydrogen atom ([H]) | 408 |